**Geometry (calculated, gas phase, Å, at the energy minimum)**

42
C13H21N3O3S2
H 0.7355 3.6331 1.2130
C -1.6350 -1.2218 -1.2362
H 2.1565 1.7135 -0.6728
N 0.2221 -2.3787 3.1865
H -2.5088 -0.8719 -0.6853
C -0.6267 -0.0834 -1.3907
C 0.0821 2.0958 -0.1359
C -0.3368 0.6190 -0.0599
N 0.6572 -1.3047 2.6221
H -1.9677 -1.5410 -2.2230
S -0.9317 2.4327 2.4660
H -1.9960 2.7499 -0.1005
C -0.5240 -2.1935 0.8413
H 1.6148 3.3625 -0.9703
C 0.0088 -3.1100 -1.4719
C 0.2617 -1.1707 1.3257
H 1.8179 -2.8047 -0.3639
C -1.0355 -2.4522 -0.5449
H 0.2778 -1.6930 -3.5103
H -0.8434 3.9825 -0.6114
H 0.5487 1.0514 3.7707
H 0.7033 2.7807 4.2050
O -0.2984 -3.3242 -2.6294
H -1.2444 0.5828 0.5477
H 1.3728 -0.0178 -1.8493
C 0.4344 2.5867 1.2778
H -1.2938 2.6960 -1.7224
H 1.2688 2.0090 1.6705
H 1.9252 -3.9833 -1.7007
N 0.5933 -0.6515 -1.9631
H -1.8313 -3.2001 -0.4773
C 1.3047 -3.6020 -0.8961
H -1.0490 0.6513 -2.0809
C 0.0137 1.9844 3.9347
C -1.0862 2.9217 -0.6774
H -0.7042 1.8508 4.7406
C 1.3134 2.3156 -1.0148
O 0.6917 -0.0770 0.6710
H 1.1043 -4.4019 -0.1805
H 1.1039 2.0835 -2.0601
O 0.4231 -0.7444 -3.3744
S -0.7230 -3.2753 2.1310
SMILES: CSCC(C)(C)[C@@H]1Oc2nnsc2[C@H](C(C)=O)C[C@@H]1NO

42
C13H21N3O3S2
H 0.8392 0.3737 3.0710
H -0.2892 -0.5574 -2.4942
H 4.0404 2.0358 -2.0483
H -1.9726 0.1387 -0.1223
C 0.4093 -2.0329 -0.1684
C 0.7494 -0.0060 2.0523
H -0.3925 2.3749 1.3580
O -0.2680 2.9877 -1.8474
O -0.8010 -1.4422 -0.2651
C -1.0674 1.6766 1.8555
H -1.3038 -1.7514 2.2455
H 0.6972 1.3566 -0.3492
N 1.6755 -3.6576 0.6436
O 3.5305 0.2089 -0.3975
H -0.9937 1.8646 2.9269
H 1.0175 -1.0602 2.0743
C -1.5920 -0.7113 2.3980
C 2.8649 0.3927 -1.3906
C -3.6649 -2.0158 1.0488
C -0.6890 0.2207 1.5699
N -1.0616 1.8844 -1.3668
C 1.5665 -1.6911 -0.8277
H -2.0948 1.8874 1.5536
H 1.4851 0.5173 1.4416
H -4.7432 -2.0947 0.9310
H -3.1970 -1.9053 0.0753
S -3.3768 -0.5820 2.1061
C 3.0820 1.5848 -2.2849
H -0.6790 3.1913 -2.6905
H 0.6249 0.8918 -2.8783
C -0.9129 -0.0488 0.0700
N 0.4992 -3.1294 0.6347
H -3.2919 -2.9168 1.5301
C 0.4473 0.1449 -2.1069
H -1.5302 2.2762 -0.5564
C -0.1204 0.8650 -0.8905
H 2.2866 2.3132 -2.1166
S 2.7399 -2.8010 -0.3261
H -1.4374 -0.4770 3.4522
C 1.7626 -0.5867 -1.8153
H 3.0463 1.2976 -3.3358
H 2.1153 -1.0170 -2.7596
SMILES: CSCC(C)(C)[C@@H]1Oc2nnsc2[C@H](C(C)=O)C[C@H]1NO

47
C16H25N5S
H 0.3325 -2.4321 0.9051
H -3.4171 -3.6263 -0.9003
N 1.1419 4.8254 1.6900
H 0.2967 -2.8167 -2.0988
H -1.8044 0.3029 1.5001
N 3.3008 5.0391 2.6619
H -0.5024 -0.8398 1.5559
C 2.3935 4.4035 1.9034
C 2.8598 6.1532 3.2248
H -1.9461 -2.3722 -3.2582
C -1.6801 -4.5893 -1.6890
N 1.6372 6.6774 3.0949
C -1.1239 -0.2714 0.8659
H -0.1658 6.3426 2.1562
H 0.6904 0.0572 -1.7206
C -1.9807 -1.2013 -0.0085
H -2.8834 -0.6536 -0.2941
H -3.2322 -1.5965 -2.3504
N -0.7798 -4.0050 -0.7061
C 0.9688 0.2039 -0.6783
C 0.8370 5.9644 2.3091
H -0.0300 -4.6499 -0.4943
C 1.6442 -1.0756 -0.1744
H 3.5593 6.6917 3.8509
H -1.9841 -5.5742 -1.3356
S 2.9667 2.9335 1.1759
H 2.2076 1.6496 -1.5364
C -0.2368 0.7317 0.1354
C 0.8366 -2.3754 -0.0568
H -0.8579 1.3182 -0.5522
C -1.3454 -1.7062 -1.3064
N 1.9616 1.3021 -0.6232
C -2.3952 -2.2920 -2.2629
H 2.0834 -0.8570 0.8022
H 0.9093 1.1367 1.9202
H 1.5617 -3.1953 -0.0480
C 0.4347 1.6982 1.1120
C -2.8796 -3.6743 -1.8489
H -2.3113 -2.0492 0.5944
H -1.1957 -4.7193 -2.6704
C -0.2051 -2.7229 -1.1185
H -3.5634 -4.0749 -2.5987
H 1.0899 3.2303 -0.2640
C 1.4974 2.3618 0.2553
H -0.2462 2.4244 1.5485
H 2.4935 -1.2370 -0.8418
H -0.9379 -0.8404 -1.8253
SMILES: c1ncnc(S[C@@H]2C[C@@H]3CC[C@@H]4CCCN[C@@H]4CC[C@@H]3N2)n1

47
C16H25N5S
N -1.4059 1.7289 -4.1376
C -1.1595 0.4140 -4.1728
H -2.0693 -2.2099 2.1569
N -3.2617 1.3186 -5.5627
N -1.8966 -0.4866 -4.8407
H 2.2828 1.5217 0.2333
C 2.0980 -0.6213 0.2742
H -2.6868 3.1676 -4.8579
C -0.2645 -0.2355 2.2575
H -2.1106 0.0486 3.0592
H 0.0778 2.9032 0.7704
H -0.2476 -2.6450 4.5528
H -0.6486 1.7691 2.9266
C -1.7098 -1.9430 3.1639
H 1.2171 -0.7488 3.6744
C 2.1981 0.8351 -1.8163
C 1.7541 0.7481 -0.3304
C 0.2607 1.1229 -0.3809
S 0.2000 -0.2454 -3.3144
C 0.9910 -1.0203 2.6369
C -0.5240 -2.8272 3.5122
C -0.0263 1.2757 2.1779
H 2.6659 0.2551 2.1423
H 1.1571 1.9494 -3.4316
H -0.3066 0.1946 -0.5315
H -0.8070 -3.8771 3.4221
H 1.0031 1.4998 2.4592
H -2.5286 -2.1082 3.8638
C 0.6655 -2.5127 2.6109
H 2.9776 -1.4513 2.0430
C 0.9592 1.2974 -2.5869
C -2.4617 2.1090 -4.8557
H 1.5393 -3.0898 2.9207
H 1.3884 -1.3685 -0.0956
C -2.9204 0.0273 -5.5051
N 0.1874 1.9509 -1.5834
C 2.2331 -0.6886 1.8019
H -0.7472 2.1813 -1.8923
H -1.3961 1.9605 0.6595
H 2.5721 -0.1210 -2.1825
H -3.5405 -0.6675 -6.0562
H 2.9928 1.5680 -1.9424
H -0.5818 -0.6022 1.2686
N -1.3080 -0.5421 3.2386
C -0.3139 1.8848 0.8059
H 3.0681 -0.9063 -0.1388
H 0.4340 -2.8131 1.5830
SMILES: c1ncnc(S[C@@H]2C[C@@H]3CC[C@@H]4CCCN[C@H]4CC[C@H]3N2)n1

47
C16H25N5S
C -4.4990 -1.2102 2.0465
H 1.3421 0.5813 1.6722
C 6.0726 0.9188 -1.1620
H -1.2379 1.3766 0.5929
H 6.7313 3.7612 -2.5039
C 0.8361 0.4472 -0.3892
C 4.2786 1.6837 -2.2720
C -0.1823 -0.0467 -1.4457
H 0.9464 1.5326 -0.5366
H -5.3017 -1.7670 2.5340
H -4.8570 -0.9342 1.0502
C -0.7925 0.9089 1.4770
H 2.8940 0.0423 -0.3020
H -2.9535 -2.3855 2.9424
C -1.8449 -0.0010 2.0949
H -5.0349 0.7170 2.8931
N 6.8199 1.9705 -1.4787
C 6.1761 2.8763 -2.2216
C -3.2456 -2.0679 1.9362
C 0.5102 0.2101 1.0704
H -2.7160 -0.1083 -0.4068
H -0.6034 1.7235 2.1749
H -0.3791 -2.0512 -0.6694
H -1.3776 -1.6745 -2.0478
H -3.4417 -2.9757 1.3623
H -3.9086 -0.2229 3.8597
C -2.2722 -1.0888 -0.2055
S 2.6427 1.5562 -2.8445
N 4.9249 2.7977 -2.6485
H -0.8635 0.7681 -1.6978
N 4.8048 0.7132 -1.5155
H 2.8916 -0.8138 -2.6119
H -1.1936 -1.9376 1.4300
H 0.4645 -0.8634 1.2491
H 0.4631 0.2163 -3.5486
C 0.7210 -0.3709 -2.6681
H -3.0149 -1.8148 -0.5448
H 6.5342 0.1505 -0.5550
N 2.0548 -0.2474 -0.7848
C -1.0273 -1.2775 -1.0920
C 2.1590 -0.1255 -2.2015
H 0.6215 -1.4226 -2.9350
C -2.0751 -1.3043 1.3041
H -3.3248 1.1991 1.3866
H -1.5159 -0.2931 3.0998
C -4.1733 0.0519 2.8343
N -3.0532 0.8015 2.2790
SMILES: c1ncnc(S[C@@H]2C[C@H]3CC[C@@H]4CCCN[C@@H]4CC[C@H]3N2)n1

21
C7H8F3NO2
H -0.1446 -0.2933 2.6244
H 0.6791 2.1008 -0.7486
H 0.5486 0.4348 -2.8177
C 0.0638 -0.2488 1.5596
C 0.8727 0.9872 1.1503
H 1.9255 0.8915 1.3972
N 1.4686 0.2166 -2.4729
C 1.7118 0.2827 -1.1429
F -2.1959 -2.0313 1.6782
O 2.6870 -0.1992 -0.6060
O -1.3212 0.5054 -1.6378
C -1.9396 -1.4362 0.5050
C -1.2075 -0.1364 0.7181
C -0.7242 0.4949 -0.5908
H 0.6114 -1.1495 1.2787
H 2.0623 -0.3827 -3.0176
H 0.4714 1.8762 1.6378
H -1.9134 0.5606 1.1770
F -1.2130 -2.2937 -0.2215
C 0.6617 1.0845 -0.3546
F -3.1046 -1.2641 -0.1158
SMILES: NC(=O)[C@@H]1CC[C@H](C(F)(F)F)C1=O